# Bond lengths and angles, computed (gas phase, atoms numbered as in the SMILES, hydrogens last)

## CO[C@H]1CC[C@H](OC)[C@@H](S(C)(=O)=O)C1

bond: length (Å)
- C1-O2: 1.412
- O2-C3: 1.412
- C3-C4: 1.515
- C4-C5: 1.523
- C5-C6: 1.524
- C6-O7: 1.417
- O7-C8: 1.414
- C6-C9: 1.521
- C9-S10: 1.803
- S10-C11: 1.764
- S10=O12: 1.437
- S10=O13: 1.437
- C9-C14: 1.529
- C14-C3: 1.526

angle: value (degrees)
- C1-O2-C3: 113.7
- O2-C3-C4: 107.2
- O2-C3-C14: 112.0
- C4-C3-C14: 110.6
- C3-C4-C5: 110.7
- C4-C5-C6: 111.5
- C5-C6-O7: 111.4
- C5-C6-C9: 110.1
- O7-C6-C9: 108.2
- C6-O7-C8: 112.8
- C6-C9-S10: 111.6
- C6-C9-C14: 111.0
- S10-C9-C14: 107.6
- C9-S10-C11: 105.9

## CO[C@H]1CC[C@@H](OC)[C@H](S(C)(=O)=O)C1

bond: length (Å)
- C1-O2: 1.411
- O2-C3: 1.419
- C3-C4: 1.518
- C4-C5: 1.525
- C5-C6: 1.524
- C6-O7: 1.417
- O7-C8: 1.413
- C6-C9: 1.521
- C9-S10: 1.798
- S10-C11: 1.764
- S10=O12: 1.437
- S10=O13: 1.438
- C9-C14: 1.529
- C14-C3: 1.526

angle: value (degrees)
- C1-O2-C3: 113.6
- O2-C3-C4: 106.7
- O2-C3-C14: 112.0
- C4-C3-C14: 110.4
- C3-C4-C5: 111.0
- C4-C5-C6: 111.6
- C5-C6-O7: 111.5
- C5-C6-C9: 110.1
- O7-C6-C9: 108.0
- C6-O7-C8: 113.0
- C6-C9-S10: 112.1
- C6-C9-C14: 110.7
- S10-C9-C14: 107.5
- C9-S10-C11: 106.2

## O=S(=O)(c1oncc1F)[C@H]1CC[C@H]2[C@H]1CSC[C@H]2O

bond: length (Å)
- O1=S2: 1.431
- S2=O3: 1.428
- S2-C4: 1.763
- C4:O5: 1.347
- O5:N6: 1.387
- N6:C7: 1.308
- C7:C8: 1.415
- C8-F9: 1.315
- S2-C10: 1.778
- C10-C11: 1.549
- C11-C12: 1.536
- C12-C13: 1.521
- C13-C14: 1.530
- C14-C15: 1.521
- C15-S16: 1.813
- S16-C17: 1.809
- C17-C18: 1.526
- C18-O19: 1.415
- C8:C4: 1.357
- C14-C10: 1.552
- C18-C13: 1.524

angle: value (degrees)
- O1-S2-O3: 121.0
- O1-S2-C4: 105.3
- O1-S2-C10: 110.2
- O3-S2-C4: 107.6
- O3-S2-C10: 109.0
- C4-S2-C10: 101.9
- S2-C4-O5: 118.3
- S2-C4-C8: 132.8
- O5-C4-C8: 108.8
- C4-O5-N6: 109.1
- O5-N6-C7: 106.4
- N6-C7-C8: 110.7
- C7-C8-F9: 126.2
- C7-C8-C4: 104.9

## O=S(=O)(c1oncc1F)[C@H]1CC[C@H]2[C@H]1CSC[C@@H]2O

bond: length (Å)
- O1=S2: 1.429
- S2=O3: 1.429
- S2-C4: 1.765
- C4:O5: 1.347
- O5:N6: 1.386
- N6:C7: 1.308
- C7:C8: 1.414
- C8-F9: 1.316
- S2-C10: 1.778
- C10-C11: 1.550
- C11-C12: 1.535
- C12-C13: 1.522
- C13-C14: 1.530
- C14-C15: 1.521
- C15-S16: 1.809
- S16-C17: 1.806
- C17-C18: 1.524
- C18-O19: 1.422
- C8:C4: 1.358
- C14-C10: 1.553
- C18-C13: 1.511

angle: value (degrees)
- O1-S2-O3: 121.4
- O1-S2-C4: 105.1
- O1-S2-C10: 109.0
- O3-S2-C4: 107.2
- O3-S2-C10: 109.8
- C4-S2-C10: 102.5
- S2-C4-O5: 119.6
- S2-C4-C8: 131.7
- O5-C4-C8: 108.7
- C4-O5-N6: 109.2
- O5-N6-C7: 106.5
- N6-C7-C8: 110.6
- C7-C8-F9: 126.4
- C7-C8-C4: 105.0